Computed conformers of COc1cncc2c1N[C@H]([C@H](CN)n1cnc(F)n1)C2 (gas phase, atoms numbered as in the SMILES, hydrogens last, from a machine-learned potential, ±0.004 eV)

conformer: shape, energy above the lowest (eV)
- 1: C1-O2-C3-C4 0°; N9-C10-C11-C12 179°; C10-C11-C12-N13 -180°; C11-C12-N13-H31 -167°; C10-C11-N14-C15 -113°, 0.000
- 2: C1-O2-C3-C4 -1°; N9-C10-C11-C12 -176°; C10-C11-C12-N13 -46°; C11-C12-N13-H31 175°; C10-C11-N14-C15 -99°, 0.007
- 3: C1-O2-C3-C4 -1°; N9-C10-C11-C12 -178°; C10-C11-C12-N13 -52°; C11-C12-N13-H31 -49°; C10-C11-N14-C15 -110°, 0.061
- 4: C1-O2-C3-C4 -1°; N9-C10-C11-C12 59°; C10-C11-C12-N13 176°; C11-C12-N13-H31 61°; C10-C11-N14-C15 64°, 0.093
- 5: C1-O2-C3-C4 1°; N9-C10-C11-C12 -65°; C10-C11-C12-N13 171°; C11-C12-N13-H31 77°; C10-C11-N14-C15 -118°, 0.105